Computed enthalpies of homolysis (gas phase, 298.15 K, ±0.03 eV)

COc1ccc2c(C(=O)O)c[nH]c2c1:

bond: radicals formed, enthalpy of homolysis (eV)
C-O: [CH3] (methyl radical) + [O]c1ccc2c(C(=O)O)c[nH]c2c1, 2.680
N-H: COc1ccc2c(c1)[N]C=C2C(=O)O + [H] (hydrogen atom), 3.968
C-H: [CH2]Oc1ccc2c(C(=O)O)c[nH]c2c1 + [H] (hydrogen atom), 4.223
C-O: C[O] (methoxy radical) + O=C(O)c1c[nH]c2c[c]ccc12, 4.404
C-O: COc1ccc2c([C]=O)c[nH]c2c1 + [OH] (hydroxyl radical), 4.718
O-H: COc1ccc2c(C([O])=O)c[nH]c2c1 + [H] (hydrogen atom), 4.755
C-H: COc1[c]cc2c(C(=O)O)c[nH]c2c1 + [H] (hydrogen atom), 4.902
C-H: COc1[c]c2[nH]cc(C(=O)O)c2cc1 + [H] (hydrogen atom), 4.947
C-H: COc1c[c]c2c(C(=O)O)c[nH]c2c1 + [H] (hydrogen atom), 4.976
C-C: COc1ccc2[c]c[nH]c2c1 + O=[C]O, 5.069
C-H: COc1ccc2c(C(=O)O)[c][nH]c2c1 + [H] (hydrogen atom), 5.226

COc1ccc2c(C(C)C)c[nH]c2c1:

C-O: [CH3] (methyl radical) + CC(C)c1c[nH]c2cc([O])ccc12, 2.587
C-C: C[CH]c1c[nH]c2cc(OC)ccc12 + [CH3] (methyl radical), 3.306
C-H: COc1ccc2c([C](C)C)c[nH]c2c1 + [H] (hydrogen atom), 3.775
N-H: COc1ccc2c(c1)[N]C=C2C(C)C + [H] (hydrogen atom), 3.825
C-H: [CH2]Oc1ccc2c(C(C)C)c[nH]c2c1 + [H] (hydrogen atom), 4.209
C-O: C[O] (methoxy radical) + CC(C)c1c[nH]c2c[c]ccc12, 4.390
C-H: [CH2]C(C)c1c[nH]c2cc(OC)ccc12 + [H] (hydrogen atom), 4.417
C-C: COc1ccc2[c]c[nH]c2c1 + C[CH]C (isopropyl radical), 4.691
C-H: COc1c[c]c2c(C(C)C)c[nH]c2c1 + [H] (hydrogen atom), 4.883
C-H: COc1[c]cc2c(C(C)C)c[nH]c2c1 + [H] (hydrogen atom), 4.909
C-H: COc1[c]c2[nH]cc(C(C)C)c2cc1 + [H] (hydrogen atom), 4.927
C-H: COc1ccc2c(C(C)C)[c][nH]c2c1 + [H] (hydrogen atom), 5.160